**Calculated reaction enthalpies from bond strengths (gas phase, 298.15 K, bond dissociation enthalpies in kJ/mol, ±2 kJ/mol)**

O=C(C[N+](=O)[O-])NCCO + F (hydrogen fluoride) → OCF + CNC(=O)C[N+](=O)[O-]; broken C-C in O=C(C[N+](=O)[O-])NCCO 343, F-H in F (hydrogen fluoride) 570; formed C-F in OCF 488, C-H in CNC(=O)C[N+](=O)[O-] 394; ΔH 913 - 882 = 31 kJ/mol

CCN1CCN(C(C)C)CC1 + Cl (hydrogen chloride) → CCl (chloromethane) + CC(C)N1CCN(C)CC1; broken C-C in CCN1CCN(C(C)C)CC1 341, Cl-H in Cl (hydrogen chloride) 431; formed C-Cl in CCl (chloromethane) 350, C-H in CC(C)N1CCN(C)CC1 388; ΔH 772 - 738 = 34 kJ/mol